**Calculated heats of reaction (isolated molecules, 298.15 K, from a machine-learned potential, ±0.5 kcal/mol)**

reaction: reaction enthalpy (kcal/mol)
C=CC(CC)CO + Cl ⇌ CCC(CO)C(C)Cl: -15.6
C=CCCC(C=C)CO + O ⇌ C=CCCC(CO)CCO: -8.5
CC#CC(C)CO + ClCl ⇌ CC(C#CCCl)CO + Cl: -24.3
CC#CC(CO)CO ⇌ CC#CC(C=O)CO + [H][H]: 17.6